Computed bond dissociation enthalpies of CC1NC(=O)C1Cl (gas phase, 298.15 K, machine-learned potential, ±0.4 kcal/mol)

bond: radicals formed, bond dissociation enthalpy (kcal/mol)
- C-Cl: CC1[CH]C(=O)N1 + [Cl] (chlorine atom), 82.5
- C-C: [CH3] (methyl radical) + O=C1N[CH]C1Cl, 90.2
- C-H: CC1NC(=O)[C]1Cl + [H] (hydrogen atom), 95.9
- C-H: C[C]1NC(=O)C1Cl + [H] (hydrogen atom), 96.2
- C-H: [CH2]C1NC(=O)C1Cl + [H] (hydrogen atom), 101.4
- N-H: CC1[N]C(=O)C1Cl + [H] (hydrogen atom), 108.6